Computed enthalpies of isomers of C5H9BO4 (isolated molecules, 298.15 K, from a machine-learned potential, ±1.9 kJ/mol)

isomer,ΔH relative to the lowest isomer listed (kJ/mol)
C=CCC(=O)[C@@H](O)B(O)O,44.0
C=C[C@@H](OC(C)=O)B(O)O,11.4
CC(=O)[C@@H](C=O)CB(O)O,0.0
COCC(=O)/C=C\B(O)O,92.0
O=C(CB(O)O)C[C@@H]1CO1,86.5